Computed conformers (isolated molecules, atoms numbered as in the SMILES, hydrogens last, ±0.1 kcal/mol):

COCN(C)COc1cccs1

conformer,shape,ΔE (kcal/mol)
1,C1-O2-C3-N4 67°; O2-C3-N4-C5 71°; C3-N4-C6-O7 -66°; N4-C6-O7-C8 -178°; C6-O7-C8-C9 0°,0.00
2,C1-O2-C3-N4 -69°; O2-C3-N4-C5 165°; C3-N4-C6-O7 -69°; N4-C6-O7-C8 109°; C6-O7-C8-C9 -24°,0.73
3,C1-O2-C3-N4 67°; O2-C3-N4-C5 71°; C3-N4-C6-O7 -66°; N4-C6-O7-C8 -178°; C6-O7-C8-C9 165°,0.80
4,C1-O2-C3-N4 179°; O2-C3-N4-C5 -67°; C3-N4-C6-O7 158°; N4-C6-O7-C8 -73°; C6-O7-C8-C9 5°,1.40
5,C1-O2-C3-N4 177°; O2-C3-N4-C5 -60°; C3-N4-C6-O7 -76°; N4-C6-O7-C8 179°; C6-O7-C8-C9 1°,1.61

COCN(C)c1ccc(/C=C/[C@H]2O[C@@H]2N)cc1

conformer,shape,ΔE (kcal/mol)
1,C1-O2-C3-N4 61°; O2-C3-N4-C5 -107°; C3-N4-C6-C7 -7°; C8-C9-C10-C11 3°; C10-C11-C12-O13 139°,0.00
2,C1-O2-C3-N4 -67°; O2-C3-N4-C5 -56°; C3-N4-C6-C7 40°; C8-C9-C10-C11 -5°; C10-C11-C12-O13 140°,0.11
3,C1-O2-C3-N4 63°; O2-C3-N4-C5 -118°; C3-N4-C6-C7 160°; C8-C9-C10-C11 180°; C10-C11-C12-O13 -4°,0.38
4,C1-O2-C3-N4 -62°; O2-C3-N4-C5 117°; C3-N4-C6-C7 -161°; C8-C9-C10-C11 -174°; C10-C11-C12-O13 -1°,0.39
5,C1-O2-C3-N4 -68°; O2-C3-N4-C5 -55°; C3-N4-C6-C7 -140°; C8-C9-C10-C11 6°; C10-C11-C12-O13 -106°,2.42

COCN(C)c1ccc(/C=C\[C@H]2O[C@H]2N)cc1

conformer,shape,ΔE (kcal/mol)
1,C1-O2-C3-N4 -63°; O2-C3-N4-C5 111°; C3-N4-C6-C7 13°; C8-C9-C10-C11 -150°; C10-C11-C12-O13 172°,0.00
2,C1-O2-C3-N4 61°; O2-C3-N4-C5 -108°; C3-N4-C6-C7 -8°; C8-C9-C10-C11 -151°; C10-C11-C12-O13 175°,0.04
3,C1-O2-C3-N4 60°; O2-C3-N4-C5 -106°; C3-N4-C6-C7 -3°; C8-C9-C10-C11 -150°; C10-C11-C12-O13 172°,0.05
4,C1-O2-C3-N4 -68°; O2-C3-N4-C5 -57°; C3-N4-C6-C7 38°; C8-C9-C10-C11 150°; C10-C11-C12-O13 99°,0.52
5,C1-O2-C3-N4 -179°; O2-C3-N4-C5 -81°; C3-N4-C6-C7 -177°; C8-C9-C10-C11 -32°; C10-C11-C12-O13 99°,1.31

COCN(C)c1ccc(/C=C\[C@H]2O[C@@H]2N)cc1

conformer,shape,ΔE (kcal/mol)
1,C1-O2-C3-N4 62°; O2-C3-N4-C5 -113°; C3-N4-C6-C7 -14°; C8-C9-C10-C11 -149°; C10-C11-C12-O13 167°,0.00
2,C1-O2-C3-N4 -67°; O2-C3-N4-C5 -55°; C3-N4-C6-C7 42°; C8-C9-C10-C11 -149°; C10-C11-C12-O13 165°,0.17
3,C1-O2-C3-N4 -68°; O2-C3-N4-C5 -56°; C3-N4-C6-C7 42°; C8-C9-C10-C11 -36°; C10-C11-C12-O13 116°,0.85
4,C1-O2-C3-N4 -179°; O2-C3-N4-C5 -81°; C3-N4-C6-C7 2°; C8-C9-C10-C11 -149°; C10-C11-C12-O13 166°,0.99

COCN(C)c1ccccn1

conformer,shape,ΔE (kcal/mol)
1,C1-O2-C3-N4 -68°; O2-C3-N4-C5 -61°; C3-N4-C6-C7 -167°,0.00
2,C1-O2-C3-N4 -63°; O2-C3-N4-C5 114°; C3-N4-C6-C7 13°,0.59
3,C1-O2-C3-N4 -64°; O2-C3-N4-C5 -56°; C3-N4-C6-C7 34°,1.26
4,C1-O2-C3-N4 -175°; O2-C3-N4-C5 -69°; C3-N4-C6-C7 -161°,1.43

COCN(C)c1cnc2nc(C(C)C)cc(C(=O)OC)c2n1

conformer,shape,ΔE (kcal/mol)
1,C1-O2-C3-N4 -70°; O2-C3-N4-C5 -64°; C3-N4-C6-C7 -174°; N10-C11-C12-C13 -85°; C15-C16-C17-O18 139°,0.00
2,C1-O2-C3-N4 -179°; O2-C3-N4-C5 -85°; C3-N4-C6-C7 12°; N10-C11-C12-C13 63°; C15-C16-C17-O18 44°,0.77
3,C1-O2-C3-N4 -179°; O2-C3-N4-C5 -85°; C3-N4-C6-C7 12°; N10-C11-C12-C13 -58°; C15-C16-C17-O18 -45°,0.82
4,C1-O2-C3-N4 172°; O2-C3-N4-C5 71°; C3-N4-C6-C7 170°; N10-C11-C12-C13 -55°; C15-C16-C17-O18 -43°,1.32
5,C1-O2-C3-N4 -179°; O2-C3-N4-C5 -84°; C3-N4-C6-C7 11°; N10-C11-C12-C13 -156°; C15-C16-C17-O18 43°,1.51